## Calculated electron affinities of radicals (isolated molecules, 298.15 K, ±2 kJ/mol)

radical: anion | electron affinity (kJ/mol)
[NH]CCC=NCC(=O)O: [NH-]CCC=NCC(=O)O | 143.1
CN(C)c1cccc(O[CH]C#N)c1: CN(C)c1cccc(O[CH-]C#N)c1 | 156.4
CN(CC[NH])C(=O)CC=O: CN(CC[NH-])C(=O)CC=O | 158.2
[CH2]C(=O)NC=CC1CC1: [CH2-]C(=O)NC=CC1CC1 | 181.3
N#C[CH]C=Cc1cccc(-c2ccccc2)c1: N#C[CH-]C=Cc1cccc(-c2ccccc2)c1 | 200.1
NCCC=N[CH]C(=O)O: NCCC=N[CH-]C(=O)O | 202.6
C#CC1CC(F)C[CH]C1=O: C#CC1CC(F)C[CH-]C1=O | 203.4
C#C[C]1CC(F)CCC1=O: C#C[C-]1CC(F)CCC1=O | 211.5
CC(=O)[N]C=CC1CC1: CC(=O)[N-]C=CC1CC1 | 218.8
[CH2]S(=O)CC(=O)OC(=O)COC(C)=O: [CH2-]S(=O)CC(=O)OC(=O)COC(C)=O | 232.3
CN(CCN)C(=O)[CH]C=O: CN(CCN)C(=O)[CH-]C=O | 255.1
[CH2]C(=O)OCC(=O)OC(=O)CS(C)=O: [CH2-]C(=O)OCC(=O)OC(=O)CS(C)=O | 257.6
CC(=O)O[CH]C(=O)OC(=O)CS(C)=O: CC(=O)O[CH-]C(=O)OC(=O)CS(C)=O | 266.3
COC(=O)[N]CSC: COC(=O)[N-]CSC | 281.9
CC(=O)OCC(=O)OC(=O)[CH]S(C)=O: CC(=O)OCC(=O)OC(=O)[CH-]S(C)=O | 317.2
[C]#CC1CC(F)CCC1=O: [C-]#CC1CC(F)CCC1=O | 338.3
NCCC=NCC([O])=O: NCCC=NCC(=O)[O-] | 370.0